Conformers, computed (isolated molecules, atoms numbered as in the SMILES, hydrogens last, ±0.1 kcal/mol):

**CN(/C=C\CCO)CP(C)C**

conformer: shape, ΔE (kcal/mol)
- 1: C1-N2-C3-C4 17°; C3-C4-C5-C6 88°; C4-C5-C6-O7 -59°; C5-C6-O7-H21 55°; C1-N2-C8-P9 -99°, 0.00
- 2: C1-N2-C3-C4 -13°; C3-C4-C5-C6 -94°; C4-C5-C6-O7 60°; C5-C6-O7-H21 -55°; C1-N2-C8-P9 -73°, 0.41
- 3: C1-N2-C3-C4 134°; C3-C4-C5-C6 13°; C4-C5-C6-O7 -67°; C5-C6-O7-H21 68°; C1-N2-C8-P9 67°, 1.11
- 4: C1-N2-C3-C4 -169°; C3-C4-C5-C6 137°; C4-C5-C6-O7 -64°; C5-C6-O7-H21 45°; C1-N2-C8-P9 -71°, 1.54
- 5: C1-N2-C3-C4 2°; C3-C4-C5-C6 98°; C4-C5-C6-O7 177°; C5-C6-O7-H21 -179°; C1-N2-C8-P9 69°, 1.65

**CN(/C=C/CCO)C[S@](C)=O**

- 1: C1-N2-C3-C4 5°; C3-C4-C5-C6 28°; C4-C5-C6-O7 64°; C5-C6-O7-H21 -75°; C1-N2-C8-S9 76°; hydrogen bond O7-H···O11 2.00 Å, 0.00
- 2: C1-N2-C3-C4 -2°; C3-C4-C5-C6 103°; C4-C5-C6-O7 -62°; C5-C6-O7-H21 50°; C1-N2-C8-S9 -66°, 1.19
- 3: C1-N2-C3-C4 155°; C3-C4-C5-C6 -106°; C4-C5-C6-O7 62°; C5-C6-O7-H21 -46°; C1-N2-C8-S9 -76°, 1.55
- 4: C1-N2-C3-C4 -6°; C3-C4-C5-C6 -110°; C4-C5-C6-O7 -60°; C5-C6-O7-H21 69°; C1-N2-C8-S9 -73°, 2.30
- 5: C1-N2-C3-C4 -6°; C3-C4-C5-C6 -117°; C4-C5-C6-O7 -176°; C5-C6-O7-H21 -180°; C1-N2-C8-S9 -73°, 2.43

**CN(/C=C\CCO)C[SiH3]**

- 1: C1-N2-C3-C4 -83°; C3-C4-C5-C6 -65°; C4-C5-C6-O7 77°; C5-C6-O7-H19 -39°; C1-N2-C8-Si9 173°, 0.00
- 2: C1-N2-C3-C4 -139°; C3-C4-C5-C6 -7°; C4-C5-C6-O7 65°; C5-C6-O7-H19 -71°; C1-N2-C8-Si9 77°, 0.34
- 3: C1-N2-C3-C4 147°; C3-C4-C5-C6 -77°; C4-C5-C6-O7 69°; C5-C6-O7-H19 -14°; C1-N2-C8-Si9 -79°, 0.38
- 4: C1-N2-C3-C4 12°; C3-C4-C5-C6 94°; C4-C5-C6-O7 -60°; C5-C6-O7-H19 55°; C1-N2-C8-Si9 71°, 0.55
- 5: C1-N2-C3-C4 170°; C3-C4-C5-C6 -125°; C4-C5-C6-O7 63°; C5-C6-O7-H19 -44°; C1-N2-C8-Si9 -86°, 1.12

**CN(/C=C\CCl)CC1CCC1**

- 1: C1-N2-C3-C4 -2°; C3-C4-C5-Cl6 -91°; C1-N2-C7-C8 -71°; N2-C7-C8-C9 -69°, 0.00
- 2: C1-N2-C3-C4 -2°; C3-C4-C5-Cl6 -91°; C1-N2-C7-C8 -76°; N2-C7-C8-C9 178°, 0.21
- 3: C1-N2-C3-C4 2°; C3-C4-C5-Cl6 79°; C1-N2-C7-C8 -70°; N2-C7-C8-C9 -174°, 0.37
- 4: C1-N2-C3-C4 14°; C3-C4-C5-Cl6 -97°; C1-N2-C7-C8 -92°; N2-C7-C8-C9 -55°, 1.04

**CN(/C=C/CCl)C[C@H]1CO1**

- 1: C1-N2-C3-C4 -4°; C3-C4-C5-Cl6 -108°; C1-N2-C7-C8 -75°; N2-C7-C8-C9 -20°, 0.00
- 2: C1-N2-C3-C4 6°; C3-C4-C5-Cl6 -106°; C1-N2-C7-C8 64°; N2-C7-C8-C9 -150°, 0.16
- 3: C1-N2-C3-C4 8°; C3-C4-C5-Cl6 112°; C1-N2-C7-C8 65°; N2-C7-C8-C9 -150°, 0.16
- 4: C1-N2-C3-C4 166°; C3-C4-C5-Cl6 108°; C1-N2-C7-C8 -84°; N2-C7-C8-C9 -17°, 0.60
- 5: C1-N2-C3-C4 -156°; C3-C4-C5-Cl6 -112°; C1-N2-C7-C8 70°; N2-C7-C8-C9 -150°, 0.73

**CN(/C=C\CCl)C[C@H]1CO1**

- 1: C1-N2-C3-C4 -180°; C3-C4-C5-Cl6 93°; C1-N2-C7-C8 -95°; N2-C7-C8-C9 -22°, 0.00
- 2: C1-N2-C3-C4 4°; C3-C4-C5-Cl6 -94°; C1-N2-C7-C8 -80°; N2-C7-C8-C9 -23°, 0.30
- 3: C1-N2-C3-C4 -173°; C3-C4-C5-Cl6 -103°; C1-N2-C7-C8 83°; N2-C7-C8-C9 -149°, 0.80
- 4: C1-N2-C3-C4 -178°; C3-C4-C5-Cl6 92°; C1-N2-C7-C8 69°; N2-C7-C8-C9 -151°, 1.00
- 5: C1-N2-C3-C4 -2°; C3-C4-C5-Cl6 -90°; C1-N2-C7-C8 -72°; N2-C7-C8-C9 96°, 1.08